**Conformers, calculated (gas phase, atoms numbered as in the SMILES, hydrogens last, ±0.4 kJ/mol)**

**CS[C@@H]1C[C@H]1B(O)O**

conformer: shape, relative energy (kJ/mol)
1: C1-S2-C3-C4 145°; C4-C5-B6-O7 -148°; C5-B6-O7-H16 1°; C5-B6-O8-H17 180°, 0.00
2: C1-S2-C3-C4 -77°; C4-C5-B6-O7 33°; C5-B6-O7-H16 180°; C5-B6-O8-H17 0°, 0.85
3: C1-S2-C3-C4 142°; C4-C5-B6-O7 -148°; C5-B6-O7-H16 -180°; C5-B6-O8-H17 -1°, 4.87

**CC(C)(C)c1c(Cl)cccc1NC(=O)[C@@H]1Cc2ncsc2C1**

1: C1-C2-C5-C6 177°; C10-C11-N12-C13 -42°; C11-N12-C13-O14 -6°; N12-C13-C15-C16 77°, 0.00
2: C1-C2-C5-C6 109°; C10-C11-N12-C13 33°; C11-N12-C13-O14 3°; N12-C13-C15-C16 48°, 0.67
3: C1-C2-C5-C6 -69°; C10-C11-N12-C13 103°; C11-N12-C13-O14 18°; N12-C13-C15-C16 68°, 2.05
4: C1-C2-C5-C6 55°; C10-C11-N12-C13 103°; C11-N12-C13-O14 13°; N12-C13-C15-C16 -57°, 4.15
5: C1-C2-C5-C6 69°; C10-C11-N12-C13 -102°; C11-N12-C13-O14 -14°; N12-C13-C15-C16 -67°, 4.17

**C[S@@](=O)[C@@H]1CC[C@H](OC(F)(F)F)C1**

1: C1-S2-C4-C5 -172°; C6-C7-O8-C9 156°; C7-O8-C9-F10 57°, 0.00
2: C1-S2-C4-C5 -69°; C6-C7-O8-C9 154°; C7-O8-C9-F10 58°, 0.48
3: C1-S2-C4-C5 -70°; C6-C7-O8-C9 94°; C7-O8-C9-F10 -176°, 0.86
4: C1-S2-C4-C5 -171°; C6-C7-O8-C9 85°; C7-O8-C9-F10 -180°, 0.92
5: C1-S2-C4-C5 -172°; C6-C7-O8-C9 149°; C7-O8-C9-F10 -63°, 1.76

**C[S@@](=O)[C@H]1CC[C@@H](OC(F)(F)F)C1**

1: C1-S2-C4-C5 -179°; C6-C7-O8-C9 -155°; C7-O8-C9-F10 64°, 0.00
2: C1-S2-C4-C5 180°; C6-C7-O8-C9 -95°; C7-O8-C9-F10 -64°, 0.53
3: C1-S2-C4-C5 179°; C6-C7-O8-C9 -152°; C7-O8-C9-F10 -175°, 3.55
4: C1-S2-C4-C5 72°; C6-C7-O8-C9 -92°; C7-O8-C9-F10 57°, 5.95

**CO[C@@H]1N[C@@H]([N+](=O)[O-])OC[C@@H]1OCc1nnncc1S**

1: C1-O2-C3-N4 -70°; N4-C5-N6-O7 42°; C10-C11-O12-C13 172°; C11-O12-C13-C14 85°; O12-C13-C14-N15 -124°; O2 on C3 axial; N6 on C5 equatorial; O12 on C11 equatorial, 0.00
2: C1-O2-C3-N4 -154°; N4-C5-N6-O7 -45°; C10-C11-O12-C13 130°; C11-O12-C13-C14 79°; O12-C13-C14-N15 -122°; O2 on C3 equatorial; N6 on C5 axial; O12 on C11 axial, 2.10
3: C1-O2-C3-N4 -166°; N4-C5-N6-O7 137°; C10-C11-O12-C13 97°; C11-O12-C13-C14 179°; O12-C13-C14-N15 126°; O2 on C3 equatorial; N6 on C5 axial; O12 on C11 axial, 11.31
4: C1-O2-C3-N4 -69°; N4-C5-N6-O7 -139°; C10-C11-O12-C13 63°; C11-O12-C13-C14 -87°; O12-C13-C14-N15 132°; O2 on C3 axial; N6 on C5 equatorial; O12 on C11 equatorial, 11.50
5: C1-O2-C3-N4 -71°; N4-C5-N6-O7 39°; C10-C11-O12-C13 162°; C11-O12-C13-C14 82°; O12-C13-C14-N15 -119°; hydrogen bond N4-H···O7 2.15 Å, 13.84

**CO[C@@H]1N[C@H]([N+](=O)[O-])OC[C@@H]1OCc1nnncc1S**

1: C1-O2-C3-N4 -68°; N4-C5-N6-O7 137°; C10-C11-O12-C13 141°; C11-O12-C13-C14 -74°; O12-C13-C14-N15 123°; O2 on C3 equatorial; N6 on C5 equatorial; O12 on C11 axial, 0.00
2: C1-O2-C3-N4 -69°; N4-C5-N6-O7 137°; C10-C11-O12-C13 88°; C11-O12-C13-C14 69°; O12-C13-C14-N15 -119°; O2 on C3 equatorial; N6 on C5 equatorial; O12 on C11 axial, 0.03
3: C1-O2-C3-N4 -67°; N4-C5-N6-O7 -45°; C10-C11-O12-C13 141°; C11-O12-C13-C14 177°; O12-C13-C14-N15 113°; O2 on C3 equatorial; N6 on C5 equatorial; O12 on C11 axial, 2.68
4: C1-O2-C3-N4 -68°; N4-C5-N6-O7 131°; C10-C11-O12-C13 168°; C11-O12-C13-C14 -162°; O12-C13-C14-N15 127°; O2 on C3 equatorial; N6 on C5 equatorial; O12 on C11 axial, 3.72
5: C1-O2-C3-N4 -160°; N4-C5-N6-O7 137°; C10-C11-O12-C13 149°; C11-O12-C13-C14 -66°; O12-C13-C14-N15 120°; O2 on C3 equatorial; N6 on C5 equatorial; O12 on C11 axial, 10.23